## Enthalpies of isomers (calculated, gas phase, 298.15 K)

### C11H18O2 (±0.01 eV)

| isomer | enthalpy above the lowest of these (eV) |
| --- | --- |
| C=C(CO/C=C\C(C)C)CC(C)=O | 0.000 |
| C=C(CO/C=C/C(C)C)CC(C)=O | 0.002 |

### C10H21OP (±0.02 eV)

| isomer | enthalpy above the lowest of these (eV) |
| --- | --- |
| CP(C)[C@@H]1CO[C@@H](C(C)(C)C)C1 | 0.000 |
| CCO[C@@H]1CCCC[C@H]1P(C)C | 0.024 |
| CP(C)C[C@@H](CC=O)C(C)(C)C | 0.024 |
| COC[C@H]1CC[C@H](P(C)C)CC1 | 0.189 |
| CP(C)CCCOC1CCCC1 | 0.287 |

### C13H15N3OS (±0.03 eV)

| isomer | enthalpy above the lowest of these (eV) |
| --- | --- |
| c1ncc2cc(SC[C@@H]3CCCCO3)cnc2n1 | 0.000 |
| CC(C)(C)c1cc(C(=O)Cc2cnncn2)cs1 | 0.719 |
| C#C[C@@H]1CCC[C@H]1/C(=N\c1cncnc1O)SC | 1.446 |

### C4H7NOS2 (±0.008 eV)

| isomer | enthalpy above the lowest of these (eV) |
| --- | --- |
| NC(=O)S[C@@H]1C[C@H]1S | 0.000 |
| NC(=O)S[C@@H]1C[C@@H]1S | 0.048 |

### C10H15NOS (±0.01 eV)

| isomer | enthalpy above the lowest of these (eV) |
| --- | --- |
| CC(C)(C)c1ncc(/C=C/CO)s1 | 0.000 |
| CC(C)(C)c1ncc(/C=C\CO)s1 | 0.112 |

### C7H9ClO (±0.008 eV)

| isomer | enthalpy above the lowest of these (eV) |
| --- | --- |
| CC#C[C@@H](Cl)C[C@H]1CO1 | 0.000 |
| CC#C[C@@H](Cl)C[C@@H]1CO1 | 0.003 |

### C7H11FO2S (±0.009 eV)

| isomer | enthalpy above the lowest of these (eV) |
| --- | --- |
| CS(=O)(=O)/C=C(/CF)C1CC1 | 0.000 |
| CS(=O)(=O)/C=C(\CF)C1CC1 | 0.014 |

### C11H14 (±0.009 eV)

| isomer | enthalpy above the lowest of these (eV) |
| --- | --- |
| C=C[C@H]1C=C[C@H](C2CC2)C=C1 | 0.000 |
| C=C[C@H]1C=C[C@@H](C2CC2)C=C1 | 0.001 |